## Proton affinities, computed (isolated molecules, 298.15 K, from a machine-learned potential, ±0.6 kcal/mol)

### O=C(O)CCc1cccc(-c2cccs2)c1

ion formed: atom; proton affinity (kcal/mol)
OC(=[OH+])CCc1cccc(-c2cccs2)c1: O; 201.3

### O=C(O)CCc1cccc(B(O)O)c1

OB(O)c1cccc(CCC(O)=[OH+])c1: O; 202.4
O=C(O)CCc1cccc(B(O)[OH2+])c1: O; 186.6

### O=C(O)CCc1cccc(C(=O)O)c1

O=C(O)CCc1cccc(C(O)=[OH+])c1: O; 204.8
O=C(O)c1cccc(CCC(O)=[OH+])c1: O; 197.8
O=C(O)CCc1cccc(C(=O)[OH2+])c1: O; 188.9

### O=C(O)CCc1cccc(CO)c1

OCc1cccc(CCC(O)=[OH+])c1: O; 205.9
O=C(O)CCc1cccc(C[OH2+])c1: O; 205.3
O=C([OH2+])CCc1cccc(CO)c1: O; 191.7

### O=C(O)CCc1cccc(O)c1

OC(=[OH+])CCc1cccc(O)c1: O; 200.9
O=C(O)CCc1cccc([OH2+])c1: O; 182.6

### O=C(O)Cc1cccc(C[N+](=O)[O-])c1

O=[N+]([O-])Cc1cccc(CC(O)=[OH+])c1: O; 200.4
O=C([OH2+])Cc1cccc(C[N+](=O)[O-])c1: O; 184.0

### O=C(O)c1cccc(CCc2ccccc2)c1

OC(=[OH+])c1cccc(CCc2ccccc2)c1: O; 207.8

### O=C(OO)c1cccc(C[N+](=O)[O-])c1

O=[N+]([O-])Cc1cccc(C(=[OH+])OO)c1: O; 192.5

### O=CCc1cccc(C(=O)OO)c1

O=CCc1cccc(C(=[OH+])OO)c1: O; 197.9
O=C(OO)c1cccc(CC=[OH+])c1: O; 189.5

### O=CCc1cccc(CCl)c1

[OH+]=CCc1cccc(CCl)c1: O; 195.2

### O=Cc1cccc(CCCl)c1

[OH+]=Cc1cccc(CCCl)c1: O; 201.6

### O=Cc1cccc(CCO)c1

OCCc1cccc(C=[OH+])c1: O; 204.1
O=Cc1cccc(CC[OH2+])c1: O; 191.0